Calculated reaction energies (isolated molecules, 298.15 K, from a machine-learned potential, ±1 kcal/mol)

reaction,heat of reaction (kcal/mol),Gibbs energy of reaction (kcal/mol)
c1snnc1OCc1cc2sncc2nn1 + O[N+](=O)[O-] (nitric acid) = O=[N+]([O-])c1nsc2cc(COc3csnn3)nnc12 + O (water),-19.4,-18.1